Bond strengths of OCN1CCN(Cl)CC1 (calculated, isolated molecules, 298.15 K, ±2 kJ/mol)

| bond | radicals formed | bond dissociation enthalpy (kJ/mol) |
| --- | --- | --- |
| Cl-N | OCN1CC[N]CC1 + [Cl] | 249 |
| C-N | [CH2]O + ClN1CC[N]CC1 | 347 |
| C-O | [OH] + [CH2]N1CCN(Cl)CC1 | 384 |
| C-H | OCN1[CH]CN(Cl)CC1 + [H] | 391 |
| C-H | O[CH]N1CCN(Cl)CC1 + [H] | 399 |
| C-H | OCN1C[CH]N(Cl)CC1 + [H] | 404 |
| O-H | [O]CN1CCN(Cl)CC1 + [H] | 440 |